## Calculated vibrations of CNc1cc(C#N)c(Cl)c(NO)c1, C8H8ClN3O (gas phase, harmonic)

Harmonic vibrations (cm^-1): 66, 85, 120, 132, 139, 173, 204, 224, 236, 287, 324, 345, 356, 399, 409, 428, 486, 509, 587, 599, 635, 682, 694, 722, 810, 844, 871, 963, 1015, 1062, 1079, 1129, 1156, 1181, 1232, 1259, 1318, 1385, 1413, 1432, 1452, 1477, 1499, 1514, 1530, 1554, 1633, 1656, 2284, 3008, 3087, 3144, 3210, 3229, 3522, 3636, 3821
Zero-point energy: 408 kJ/mol
Entropy at 298.15 K (vibrations below 60 cm^-1 counted as 60): 466.5 J/(mol K)
Rotational constants (GHz): 0.781, 0.620, 0.348